Computed isomers (gas phase, 298.15 K, ±1 kJ/mol):

**C6H14N2**

isomer	enthalpy above the lowest of these (kJ/mol)
CN(C)/C=C\CCN	18
CN(C)/C=C/CCN	0

**C12H15NO3**

isomer	enthalpy above the lowest of these (kJ/mol)
c1ccc(O[C@H]2ON[C@@H]3CCCO[C@@H]23)cc1	23
c1ccc(O[C@H]2ON[C@H]3CCCO[C@H]23)cc1	20
c1ccc(O[C@H]2ON[C@H]3CCCO[C@@H]23)cc1	19
c1ccc(O[C@H]2ON[C@@H]3CCCO[C@H]23)cc1	0

**C11H12OS**

isomer	enthalpy above the lowest of these (kJ/mol)
CC(=O)c1cccc(/C=C\CS)c1	7
CC(=O)c1cccc(/C=C/CS)c1	0

**C11H14N2O3**

isomer	enthalpy above the lowest of these (kJ/mol)
CN(/C=C\CO)Cc1ccc([N+](=O)[O-])cc1	13
CN(/C=C/CO)Cc1ccc([N+](=O)[O-])cc1	0